**Bond strengths (calculated, isolated molecules, 298.15 K, ±0.5 kcal/mol)**

**NCCS(N)(=O)=O**

| bond | radicals formed | bond dissociation enthalpy (kcal/mol) |
| --- | --- | --- |
| N-H | [NH]S(=O)(=O)CCN + [H] (hydrogen atom) | 106.2 |
| C-H | NC[CH]S(N)(=O)=O + [H] (hydrogen atom) | 100.8 |
| N-H | [NH]CCS(N)(=O)=O + [H] (hydrogen atom) | 100.7 |
| C-H | N[CH]CS(N)(=O)=O + [H] (hydrogen atom) | 89.9 |
| C-C | [CH2]N + [CH2]S(N)(=O)=O | 86.0 |
| C-N | [NH2] (amino radical) + [CH2]CS(N)(=O)=O | 85.7 |
| N-S | NCC[S](=O)=O + [NH2] (amino radical) | 77.8 |
| C-S | [CH2]CN + N[S](=O)=O | 76.2 |

**NCS(N)(=O)=O**

| bond | radicals formed | bond dissociation enthalpy (kcal/mol) |
| --- | --- | --- |
| N-H | [NH]S(=O)(=O)CN + [H] (hydrogen atom) | 106.3 |
| N-H | [NH]CS(N)(=O)=O + [H] (hydrogen atom) | 103.8 |
| C-H | N[CH]S(N)(=O)=O + [H] (hydrogen atom) | 92.2 |
| C-N | [NH2] (amino radical) + [CH2]S(N)(=O)=O | 90.5 |
| N-S | NC[S](=O)=O + [NH2] (amino radical) | 76.2 |
| C-S | [CH2]N + N[S](=O)=O | 69.9 |

**NS(=O)(=O)CB(O)O**

| bond | radicals formed | bond dissociation enthalpy (kcal/mol) |
| --- | --- | --- |
| B-O | NS(=O)(=O)C[B]O + [OH] (hydroxyl radical) | 152.2 |
| O-H | NS(=O)(=O)CB([O])O + [H] (hydrogen atom) | 118.6 |
| C-B | [CH2]S(N)(=O)=O + O[B]O | 111.2 |
| N-H | [NH]S(=O)(=O)CB(O)O + [H] (hydrogen atom) | 106.3 |
| C-H | NS(=O)(=O)[CH]B(O)O + [H] (hydrogen atom) | 98.6 |
| N-S | [NH2] (amino radical) + O=[S](=O)CB(O)O | 78.6 |
| C-S | N[S](=O)=O + [CH2]B(O)O | 75.6 |

**NS(=O)(=O)CC(=O)O**

| bond | radicals formed | bond dissociation enthalpy (kcal/mol) |
| --- | --- | --- |
| O-H | NS(=O)(=O)CC([O])=O + [H] (hydrogen atom) | 112.2 |
| C-O | NS(=O)(=O)C[C]=O + [OH] (hydroxyl radical) | 109.8 |
| N-H | [NH]S(=O)(=O)CC(=O)O + [H] (hydrogen atom) | 108.8 |
| C-H | NS(=O)(=O)[CH]C(=O)O + [H] (hydrogen atom) | 98.5 |
| C-C | [CH2]S(N)(=O)=O + O=[C]O | 91.9 |
| N-S | [NH2] (amino radical) + O=C(O)C[S](=O)=O | 80.1 |
| C-S | N[S](=O)=O + [CH2]C(=O)O | 67.7 |

**NS(=O)(=O)CC(F)(F)F**

| bond | radicals formed | bond dissociation enthalpy (kcal/mol) |
| --- | --- | --- |
| C-F | NS(=O)(=O)C[C](F)F + [F] (fluorine atom) | 124.9 |
| N-H | [NH]S(=O)(=O)CC(F)(F)F + [H] (hydrogen atom) | 107.6 |
| C-H | NS(=O)(=O)[CH]C(F)(F)F + [H] (hydrogen atom) | 104.0 |
| C-C | [CH2]S(N)(=O)=O + F[C](F)F | 96.4 |
| N-S | [NH2] (amino radical) + O=[S](=O)CC(F)(F)F | 79.3 |
| C-S | N[S](=O)=O + [CH2]C(F)(F)F | 70.7 |

**NS(=O)(=O)CC(F)F**

| bond | radicals formed | bond dissociation enthalpy (kcal/mol) |
| --- | --- | --- |
| C-F | NS(=O)(=O)C[CH]F + [F] (fluorine atom) | 118.8 |
| N-H | [NH]S(=O)(=O)CC(F)F + [H] (hydrogen atom) | 107.6 |
| C-H | NS(=O)(=O)[CH]C(F)F + [H] (hydrogen atom) | 103.3 |
| C-H | NS(=O)(=O)C[C](F)F + [H] (hydrogen atom) | 102.4 |
| C-C | [CH2]S(N)(=O)=O + F[CH]F | 94.9 |
| N-S | [NH2] (amino radical) + O=[S](=O)CC(F)F | 79.2 |
| C-S | N[S](=O)=O + [CH2]C(F)F | 73.7 |

**NS(=O)(=O)CC1CO1**

| bond | radicals formed | bond dissociation enthalpy (kcal/mol) |
| --- | --- | --- |
| N-H | [NH]S(=O)(=O)CC1CO1 + [H] (hydrogen atom) | 107.1 |
| C-H | NS(=O)(=O)CC1[CH]O1 + [H] (hydrogen atom) | 104.3 |
| C-H | NS(=O)(=O)C[C]1CO1 + [H] (hydrogen atom) | 101.8 |
| C-H | NS(=O)(=O)[CH]C1CO1 + [H] (hydrogen atom) | 100.2 |
| C-C | [CH2]S(N)(=O)=O + [CH]1CO1 | 98.7 |
| N-S | [NH2] (amino radical) + O=[S](=O)CC1CO1 | 79.0 |
| C-S | N[S](=O)=O + [CH2]C1CO1 | 72.6 |

**NS(=O)(=O)CCC(=O)O**

| bond | radicals formed | bond dissociation enthalpy (kcal/mol) |
| --- | --- | --- |
| O-H | NS(=O)(=O)CCC([O])=O + [H] (hydrogen atom) | 111.1 |
| C-O | NS(=O)(=O)CC[C]=O + [OH] (hydroxyl radical) | 110.1 |
| N-H | [NH]S(=O)(=O)CCC(=O)O + [H] (hydrogen atom) | 106.6 |
| C-H | NS(=O)(=O)[CH]CC(=O)O + [H] (hydrogen atom) | 99.7 |
| C-H | NS(=O)(=O)C[CH]C(=O)O + [H] (hydrogen atom) | 95.0 |
| C-C | [CH2]CS(N)(=O)=O + O=[C]O | 92.4 |
| C-C | [CH2]S(N)(=O)=O + [CH2]C(=O)O | 89.1 |
| N-S | [NH2] (amino radical) + O=C(O)CC[S](=O)=O | 78.2 |
| C-S | N[S](=O)=O + [CH2]CC(=O)O | 75.2 |